**Geometry and vibrations (calculated, isolated molecules, Å, at the energy minimum)**

O[C@H](c1cnnnc1)c1ccnnc1F, C8H6FN5O:

21
O[C@H](c1cnnnc1)c1ccnnc1F
C -0.063 0.355 -1.952
C 0.577 -0.951 0.118
H -0.858 0.150 2.237
N 1.572 2.255 2.712
H 0.623 -2.339 1.478
C 0.096 0.623 2.049
N 0.415 1.629 2.864
C 2.121 0.904 0.937
N -0.839 0.802 -2.898
C -0.424 -0.512 -0.918
N -2.122 0.418 -2.909
C 0.937 0.199 1.033
H 2.866 0.680 0.184
O -0.013 -2.015 0.837
H 1.484 -1.279 -0.398
C -2.549 -0.407 -1.964
F 1.204 0.770 -1.999
N 2.425 1.907 1.767
H -2.123 -1.597 -0.202
C -1.739 -0.911 -0.941
H -3.591 -0.681 -2.036

Harmonic vibrations (cm^-1): 29, 49, 60, 140, 181, 190, 228, 287, 304, 320, 363, 366, 427, 502, 556, 576, 601, 624, 671, 687, 773, 786, 821, 856, 891, 894, 950, 955, 986, 997, 1055, 1065, 1089, 1092, 1138, 1193, 1212, 1225, 1231, 1252, 1312, 1332, 1386, 1410, 1415, 1418, 1470, 1578, 1609, 1616, 1640, 3028, 3188, 3192, 3205, 3228, 3837
Zero-point energy: 380 kJ/mol
Entropy at 298.15 K (vibrations below 60 cm^-1 counted as 60): 456.2 J/(mol K)
Rotational constants (GHz): 1.150, 0.420, 0.378

O[C@H](c1cnns1)[C@H]1CCCc2ccncc2CC1, C14H17N3OS:

36
O[C@H](c1cnns1)[C@H]1CCCc2ccncc2CC1
C 0.727 -0.605 2.017
H -0.758 0.469 -2.009
N -5.079 1.072 -0.058
H 4.097 -0.783 0.874
H 5.118 0.044 -1.221
H -0.090 2.902 1.161
C 2.178 -1.156 -0.026
C 0.020 -1.421 -1.343
C 2.165 -0.627 -2.361
H -1.140 0.378 2.175
N -5.152 1.206 1.221
C -2.881 1.602 0.381
C 4.087 -0.283 -1.209
S -3.663 1.617 1.882
C -0.867 -0.187 -1.140
C -3.830 1.291 -0.558
H -0.189 -1.840 -2.328
H 0.931 -2.522 1.057
H 1.332 0.296 2.152
H -1.233 -1.105 1.255
C -1.424 1.878 0.180
H -0.248 -2.186 -0.615
H -3.674 1.220 -1.622
O -1.030 2.726 1.250
H -1.910 -0.512 -1.111
H 0.474 0.997 0.016
N 3.436 -0.225 -2.373
C -0.549 0.612 0.121
C -0.623 -0.211 1.416
H 1.646 -0.584 -3.313
H -1.315 2.402 -0.775
H 2.360 -1.982 1.907
C 1.480 -1.089 -1.237
H 0.544 -1.005 3.016
C 3.509 -0.742 -0.034
C 1.553 -1.647 1.253

Harmonic vibrations (cm^-1): 25, 41, 58, 77, 100, 146, 158, 168, 184, 233, 272, 285, 297, 316, 351, 364, 398, 412, 430, 485, 502, 524, 540, 591, 605, 624, 638, 646, 719, 748, 758, 765, 790, 842, 849, 853, 870, 889, 899, 906, 950, 974, 988, 994, 1017, 1036, 1068, 1083, 1094, 1112, 1130, 1134, 1161, 1165, 1183, 1219, 1231, 1238, 1245, 1257, 1263, 1280, 1286, 1302, 1313, 1322, 1334, 1347, 1364, 1371, 1375, 1391, 1403, 1409, 1439, 1446, 1484, 1488, 1490, 1497, 1515, 1528, 1538, 1611, 1641, 2991, 3008, 3018, 3020, 3029, 3041, 3055, 3072, 3075, 3082, 3087, 3103, 3145, 3169, 3186, 3236, 3830
Zero-point energy: 779 kJ/mol
Entropy at 298.15 K (vibrations below 60 cm^-1 counted as 60): 538.6 J/(mol K)
Rotational constants (GHz): 0.835, 0.183, 0.173

O[C@H](c1cnns1)[C@@H]1CCCc2ccncc2CC1, C14H17N3OS:

36
O[C@H](c1cnns1)[C@@H]1CCCc2ccncc2CC1
H 2.340 0.141 -2.263
H 2.527 -1.682 0.602
H -0.098 2.860 -3.330
C 1.441 -1.716 0.718
C -1.105 0.160 1.869
H 2.455 2.376 -2.782
H 0.144 2.398 -0.458
N -1.275 0.199 -4.682
C -2.535 -1.976 2.799
O 2.073 2.161 -1.928
H 1.546 -0.138 2.189
H 0.470 1.620 1.909
N -3.215 -0.883 2.446
H -1.111 2.238 1.505
H 1.154 -2.770 0.710
C -0.434 1.399 1.337
C 0.784 -1.027 -0.476
C -2.495 0.147 2.001
H -3.124 -2.809 3.164
H -0.988 1.079 -0.716
S -0.162 -0.643 -3.727
H 1.147 -1.534 -1.375
H -0.657 -2.983 3.028
H -3.058 1.034 1.730
N -1.190 1.463 -4.482
C 1.074 0.481 -0.574
C -0.096 1.376 -0.158
H -0.295 -1.194 -0.454
C 0.451 0.770 -3.020
H 1.481 -1.752 2.867
C -1.154 -2.072 2.721
C -0.410 -0.994 2.246
H 1.935 0.720 0.059
C 1.548 0.845 -1.989
C -0.242 1.819 -3.567
C 1.075 -1.115 2.080

Harmonic vibrations (cm^-1): 27, 34, 57, 88, 118, 121, 147, 191, 206, 227, 251, 301, 310, 330, 344, 360, 398, 418, 438, 486, 505, 516, 543, 546, 606, 621, 636, 655, 714, 752, 754, 786, 798, 841, 855, 857, 879, 885, 890, 911, 950, 974, 986, 994, 1029, 1040, 1071, 1078, 1090, 1110, 1118, 1122, 1152, 1160, 1173, 1207, 1218, 1222, 1254, 1266, 1271, 1286, 1293, 1301, 1311, 1331, 1340, 1346, 1364, 1379, 1386, 1391, 1402, 1407, 1421, 1445, 1486, 1488, 1493, 1499, 1513, 1515, 1529, 1613, 1641, 3009, 3019, 3021, 3029, 3031, 3038, 3055, 3066, 3079, 3082, 3086, 3104, 3147, 3168, 3185, 3253, 3832
Zero-point energy: 779 kJ/mol
Entropy at 298.15 K (vibrations below 60 cm^-1 counted as 60): 536.7 J/(mol K)
Rotational constants (GHz): 0.606, 0.210, 0.195

O[C@H](c1cnsc1)[C@H]1CCCC[C@H]2CCC[C@H]21, C14H21NOS:

38
O[C@H](c1cnsc1)[C@H]1CCCC[C@H]2CCC[C@H]21
H -0.934 -0.247 -1.797
C 2.333 0.253 0.513
H 3.065 0.689 1.194
N -0.408 5.022 0.772
H -2.247 -3.158 -1.379
H 1.910 -3.066 -0.447
H -1.560 2.604 3.063
O -2.238 1.518 -0.745
C -1.465 -1.498 -0.170
C -1.076 2.788 0.921
C -1.322 -2.860 -0.890
C -0.180 -2.665 -1.906
C 0.667 -1.541 -1.300
H -1.814 0.810 1.159
C 0.918 0.538 1.025
H -0.586 -2.340 -2.865
H -2.983 2.064 -0.482
H 0.847 -2.308 0.702
C -1.227 3.191 2.222
H 2.458 0.780 -0.436
H -1.234 -1.597 0.893
H 0.380 1.391 -0.841
H -1.070 -3.647 -0.180
H -0.420 3.837 -0.923
S -0.781 4.824 2.362
H 0.589 -0.247 1.713
H 3.034 -1.636 1.268
C 1.504 -2.097 -0.144
C 2.667 -1.227 0.324
H 0.938 1.462 1.605
H -2.473 -1.095 -0.244
C -0.085 0.711 -0.118
H 0.391 -3.577 -2.079
C -0.455 -0.572 -0.871
H 3.493 -1.312 -0.385
H 1.325 -1.089 -2.047
C -1.354 1.419 0.371
C -0.608 3.882 0.141

Harmonic vibrations (cm^-1): 36, 45, 57, 82, 138, 144, 160, 180, 205, 228, 261, 270, 308, 321, 340, 372, 389, 448, 506, 521, 543, 586, 606, 650, 671, 686, 754, 768, 796, 804, 808, 822, 852, 865, 869, 908, 910, 917, 944, 961, 980, 995, 1019, 1031, 1039, 1050, 1059, 1081, 1084, 1113, 1137, 1149, 1159, 1164, 1212, 1222, 1231, 1239, 1251, 1257, 1267, 1284, 1296, 1314, 1318, 1330, 1338, 1342, 1346, 1352, 1368, 1378, 1380, 1393, 1396, 1412, 1418, 1420, 1437, 1487, 1494, 1496, 1502, 1509, 1514, 1526, 1574, 2994, 3008, 3021, 3023, 3028, 3032, 3035, 3038, 3045, 3051, 3056, 3062, 3069, 3079, 3082, 3089, 3099, 3116, 3204, 3234, 3832
Zero-point energy: 875 kJ/mol
Entropy at 298.15 K (vibrations below 60 cm^-1 counted as 60): 524.3 J/(mol K)
Rotational constants (GHz): 0.887, 0.234, 0.204

O[C@H](c1cnsc1)[C@H]1CCCC[C@H]2CCC[C@@H]21, C14H21NOS:

38
O[C@H](c1cnsc1)[C@H]1CCCC[C@H]2CCC[C@@H]21
C 2.951 0.034 -2.015
H -2.224 -0.415 0.939
S 4.472 0.205 -1.284
H -2.536 2.163 2.084
C -0.342 0.524 0.447
H 0.322 2.107 -1.600
C -1.213 -0.353 1.362
C -1.108 -2.281 -0.889
C -1.473 1.927 2.133
C -0.311 0.142 -1.029
C 2.750 1.682 -0.457
C -0.856 1.952 0.715
H -1.107 -3.143 -1.557
O 0.405 0.799 -3.196
H 0.678 0.438 0.843
H 2.753 -0.677 -2.800
H 0.968 1.386 -3.706
H -0.064 2.696 0.632
H 2.295 2.465 0.135
H -0.315 0.401 3.152
H 0.223 -1.440 -2.352
H -0.344 -3.626 0.607
H -1.015 2.660 2.794
H -2.029 -3.212 0.804
C -1.051 -2.796 0.550
C 2.073 0.925 -1.450
C 0.621 1.076 -1.815
C -0.660 -1.753 1.601
H -1.612 2.213 -0.029
C -1.272 0.493 2.632
H -2.060 -1.774 -1.062
H 0.430 -1.674 1.660
H 0.946 -1.601 -0.762
H -1.308 0.326 -1.446
N 4.025 1.406 -0.256
C 0.025 -1.330 -1.285
H -2.051 0.165 3.320
H -0.987 -2.110 2.580

Harmonic vibrations (cm^-1): 29, 50, 53, 80, 99, 130, 162, 189, 201, 215, 256, 274, 303, 316, 347, 362, 404, 436, 482, 506, 522, 584, 597, 635, 646, 696, 736, 755, 780, 805, 813, 826, 854, 877, 899, 904, 907, 932, 953, 961, 985, 1001, 1022, 1030, 1052, 1056, 1076, 1091, 1118, 1126, 1136, 1146, 1155, 1164, 1208, 1222, 1235, 1242, 1245, 1263, 1275, 1293, 1299, 1308, 1317, 1326, 1331, 1335, 1345, 1357, 1365, 1379, 1389, 1392, 1396, 1406, 1411, 1417, 1439, 1489, 1492, 1495, 1498, 1507, 1512, 1520, 1568, 2981, 2993, 3006, 3017, 3022, 3024, 3027, 3030, 3033, 3035, 3053, 3059, 3066, 3079, 3080, 3090, 3090, 3110, 3191, 3246, 3833
Zero-point energy: 874 kJ/mol
Entropy at 298.15 K (vibrations below 60 cm^-1 counted as 60): 528.8 J/(mol K)
Rotational constants (GHz): 0.603, 0.293, 0.264

O[C@H](c1cnsc1)[C@H]1CCCC[C@@H]2CCC[C@H]21, C14H21NOS:

38
O[C@H](c1cnsc1)[C@H]1CCCC[C@@H]2CCC[C@H]21
N -0.153 3.090 -2.500
H 1.218 -0.584 -3.817
H 0.060 -0.354 3.012
C -1.552 -1.707 0.050
H 1.782 1.802 1.727
H 2.896 -0.327 -0.848
H -2.206 -1.838 2.098
C -0.228 -1.027 0.421
H 3.492 0.060 1.346
H 0.189 -1.645 1.222
C 0.530 1.968 -2.377
H -3.525 -1.466 0.991
S -1.759 2.745 -2.436
H -2.685 0.776 0.612
H -1.953 -1.323 -0.889
C -0.220 0.768 -2.217
H 1.804 0.967 -0.426
C 2.430 -0.176 1.260
H -1.448 -2.787 -0.055
C 1.671 0.803 2.160
O 1.504 -0.759 -2.917
C -2.136 0.199 1.359
H 1.608 2.011 -2.422
C -2.470 -1.285 1.193
C 2.041 -0.079 -0.220
C 0.867 -0.966 -0.650
C 0.184 0.530 2.377
H -0.239 1.371 2.931
H -2.414 0.591 2.338
H 2.159 0.838 3.137
H -0.390 -1.339 -2.341
H 2.320 -1.201 1.623
H -0.428 1.155 0.424
C 0.373 -0.609 -2.060
H -2.398 0.397 -2.181
C -1.558 1.070 -2.254
C -0.618 0.315 1.096
H 1.253 -1.985 -0.762

Harmonic vibrations (cm^-1): 35, 51, 86, 110, 123, 152, 186, 196, 228, 255, 270, 281, 319, 323, 370, 375, 420, 432, 464, 506, 530, 559, 607, 652, 668, 684, 745, 776, 795, 801, 807, 820, 861, 870, 881, 888, 927, 929, 952, 966, 970, 992, 992, 1026, 1048, 1066, 1072, 1080, 1089, 1102, 1120, 1152, 1162, 1166, 1200, 1218, 1233, 1244, 1259, 1268, 1281, 1291, 1301, 1308, 1328, 1336, 1342, 1352, 1356, 1361, 1373, 1377, 1386, 1391, 1397, 1399, 1410, 1412, 1436, 1488, 1492, 1494, 1497, 1503, 1508, 1513, 1567, 3001, 3004, 3012, 3016, 3025, 3030, 3034, 3038, 3043, 3046, 3052, 3057, 3065, 3072, 3089, 3093, 3100, 3105, 3213, 3240, 3831
Zero-point energy: 876 kJ/mol
Entropy at 298.15 K (vibrations below 60 cm^-1 counted as 60): 513.7 J/(mol K)
Rotational constants (GHz): 0.547, 0.362, 0.315